Computed positions (Å), relaxed molecules. Atoms in the order of the SMILES, hydrogens last

C1: at (2.312, 0.863, -1.706)
C2: at (1.305, -0.097, -1.089)
C3: at (0.824, 0.397, 0.258)
N4: at (-0.013, 1.604, 0.216)
C5: at (-1.110, 1.042, 0.801)
O6: at (-2.199, 1.466, 1.092)
C7: at (-0.388, -0.311, 0.934)
S8: at (-1.119, -1.682, 0.032)
C9: at (-2.571, -1.900, 1.081)
H10: at (3.174, 1.001, -1.053)
H11: at (2.673, 0.491, -2.663)
H12: at (1.863, 1.840, -1.883)
H13: at (0.447, -0.224, -1.750)
H14: at (1.759, -1.080, -0.951)
H15: at (1.667, 0.504, 0.945)
H16: at (0.171, 2.552, -0.071)
H17: at (-0.208, -0.593, 1.971)
H18: at (-2.275, -2.201, 2.085)
H19: at (-3.148, -0.980, 1.118)
H20: at (-3.164, -2.692, 0.631)

Bonds of each atom but hydrogen, with their lengths:
C1: C2 1.522, H10 1.090, H11 1.088, H12 1.090
C2: C1 1.522, C3 1.513, H13 1.091, H14 1.092
C3: C2 1.513, N4 1.469, C7 1.558, H15 1.093
N4: C3 1.469, C5 1.364, H16 1.007
C5: N4 1.364, O6 1.204, C7 1.539
O6: C5 1.204
C7: C3 1.558, C5 1.539, S8 1.797, H17 1.090
S8: C7 1.797, C9 1.805
C9: S8 1.805, H18 1.089, H19 1.087, H20 1.087

Double bond: C5=O6

SMILES: CC[C@H]1NC(=O)[C@H]1SC


C1: at (-1.487, -1.482, 3.150)
C2: at (-0.814, -1.837, 2.214)
C3: at (0.008, -2.247, 1.071)
C4: at (1.363, -1.525, 1.084)
C5: at (1.210, -0.034, 0.811)
C6: at (0.493, 0.216, -0.513)
C7: at (0.356, 1.700, -0.768)
O8: at (-0.195, 1.907, -2.051)
C9: at (-0.364, 3.275, -2.328)
C10: at (-0.863, -0.485, -0.524)
C11: at (-0.718, -1.977, -0.255)
H12: at (-2.081, -1.181, 3.977)
H13: at (0.184, -3.322, 1.163)
H14: at (1.860, -1.692, 2.040)
H15: at (1.989, -1.974, 0.308)
H16: at (0.636, 0.422, 1.622)
H17: at (2.192, 0.443, 0.804)
H18: at (1.104, -0.200, -1.324)
H19: at (1.336, 2.190, -0.701)
H20: at (-0.294, 2.153, -0.005)
H21: at (0.592, 3.807, -2.291)
H22: at (-1.051, 3.743, -1.615)
H23: at (-0.778, 3.356, -3.329)
H24: at (-1.498, -0.038, 0.247)
H25: at (-1.355, -0.320, -1.482)
H26: at (-0.132, -2.435, -1.057)
H27: at (-1.694, -2.462, -0.246)

Bonds of each atom but hydrogen, with their lengths:
C1: C2 1.206, H12 1.062
C2: C1 1.206, C3 1.466
C3: C2 1.466, C4 1.535, C11 1.536, H13 1.093
C4: C3 1.535, C5 1.523, H14 1.090, H15 1.093
C5: C4 1.523, C6 1.526, H16 1.093, H17 1.092
C6: C5 1.526, C7 1.512, C10 1.527, H18 1.097
C7: C6 1.512, O8 1.412, H19 1.098, H20 1.100
O8: C7 1.412, C9 1.406
C9: O8 1.406, H21 1.095, H22 1.095, H23 1.086
C10: C6 1.527, C11 1.523, H24 1.094, H25 1.090
C11: C3 1.536, C10 1.523, H26 1.094, H27 1.090

Triple bond: C1#C2

SMILES: C#C[C@@H]1CC[C@H](COC)CC1